# Computed reaction energies (isolated molecules, 298.15 K, ±0.02 to 0.06 eV)

reaction: heat of reaction (eV) | Gibbs energy of reaction (eV)
C#Cc1c(NC=O)c(F)cc(F)c1C(=NOB(O)O)C(F)(F)F + O[N+](=O)[O-] = C#Cc1c(NC=O)c(F)c([N+](=O)[O-])c(F)c1C(=NOB(O)O)C(F)(F)F + O: -0.542 | -0.487
C#Cc1c(NC=O)c(F)cc(F)c1C(=NOB(O)O)C(F)(F)F + O = C#Cc1c(N)c(F)cc(F)c1C(=NOB(O)O)C(F)(F)F + O=CO: -0.072 | -0.119
C#Cc1c(Oc2nnn[nH]2)ccc2n[nH]c(C)c12 + C = C#C + Cc1[nH]nc2ccc(Oc3nnn[nH]3)c(C)c12: 0.331 | 0.337
C#Cc1c(Oc2nnn[nH]2)ccc2n[nH]c(C)c12 + [H][H] = C=Cc1c(Oc2nnn[nH]2)ccc2n[nH]c(C)c12: -1.698 | -1.300
C#Cc1c(S(C)(=O)=O)coc1NC(=O)CC(C)(C)C + O[N+](=O)[O-] = C#Cc1c(NC(=O)CC(C)(C)C)oc([N+](=O)[O-])c1S(C)(=O)=O + O: -0.723 | -0.641
C#Cc1c(S(C)(=O)=O)coc1NC(=O)CC(C)(C)C + [H][H] = C=Cc1c(S(C)(=O)=O)coc1NC(=O)CC(C)(C)C: -1.820 | -1.428
C#Cc1c[nH]c(CC)c1B(O)OC + C = C#C + CCc1[nH]cc(C)c1B(O)OC: 0.649 | 0.642
C#Cc1c[nH]c(CC)c1B(O)OC + [H][H] = C=Cc1c[nH]c(CC)c1B(O)OC: -1.427 | -1.045
C#Cc1c[nH]c(N)c1 + O[N+](=O)[O-] = C#Cc1c[nH]c(N)c1[N+](=O)[O-] + O: -1.406 | -1.302
C#Cc1c[nH]c(N)c1 + [H][H] = C=Cc1c[nH]c(N)c1: -1.767 | -1.376
C#Cc1cc(Br)c(O)c2nnc(C=O)c(Br)c12 + [H][H] = C#Cc1cc(Br)c(O)c2nnc(CO)c(Br)c12: -0.984 | -0.600
C#Cc1cc(Br)c(O)c2nnc(C=O)c(Br)c12 + O = C#Cc1cc(Br)c(O)c2nnc(C(O)O)c(Br)c12: -0.429 | 0.075
C#Cc1cc(Br)cc(OC(C)C(N)=O)c1 + ClCl = C#Cc1cc(Br)c(Cl)c(OC(C)C(N)=O)c1 + Cl: -1.110 | -1.083
C#Cc1cc(Br)cc(OC(C)C(N)=O)c1 + C = C#Cc1cc(Br)cc(OC(C)C)c1 + NC=O: 0.341 | 0.226
C#Cc1cc(C(=O)OC)c2ncnnc2c1NC + ClCl = C#Cc1c(Cl)c(C(=O)OC)c2ncnnc2c1NC + Cl: -1.077 | -1.052
C#Cc1cc(C(=O)OC)c2ncnnc2c1NC + C = C#Cc1cc(C)c2ncnnc2c1NC + COC=O: 0.219 | 0.117
C#Cc1cc(C(C)(CCOC(F)(F)F)CNO)cnn1 + ClCl = C#Cc1nncc(C(C)(CCOC(F)(F)F)CNO)c1Cl + Cl: -1.027 | -0.942
C#Cc1cc(C(C)(CCOC(F)(F)F)CNO)cnn1 + O[N+](=O)[O-] = C#Cc1cc(C(C)(CCOC(F)(F)F)CNO)c([N+](=O)[O-])nn1 + O: -1.027 | -0.911
C#Cc1cc(C(C)c2cnon2)ccc1S + O[N+](=O)[O-] = C#Cc1cc(C(C)c2cnon2)cc([N+](=O)[O-])c1S + O: -1.062 | -0.984
C#Cc1cc(C(C)c2cnon2)ccc1S + [H][H] = C=Cc1cc(C(C)c2cnon2)ccc1S: -1.713 | -1.325
C#Cc1cc(C(CCO)Sc2nnc(NO)[nH]2)nc(C)c1[N+](=O)[O-] + O[N+](=O)[O-] = C#Cc1c([N+](=O)[O-])c(C)nc(C(CCO)Sc2nnc(NO)[nH]2)c1[N+](=O)[O-] + O: -0.815 | -0.742
C#Cc1cc(C(F)(F)F)cnc1C#N + [H][H] = C=Cc1cc(C(F)(F)F)cnc1C#N: -1.876 | -1.496
C#Cc1cc(C(F)(F)F)cnc1C#N + C = C#Cc1cc(C(F)(F)F)cnc1C + C#N: 0.032 | 0.002